# Bond dissociation enthalpies of Brc1ncno1 (calculated, isolated molecules, 298.15 K, ±1.8 kJ/mol)

bond: radicals formed; bond dissociation enthalpy (kJ/mol)
C-Br: bromine atom ([Br]) + [c]1ncno1; 351
C-H: Brc1n[c]no1 + hydrogen atom ([H]); 498